Computed isomers (isolated molecules, 298.15 K)

C12H16Cl2N2O3S (±1.3 kJ/mol):

isomer	enthalpy above the lowest of these (kJ/mol)
CO[C@@H]1CCNC[C@@H]1S(=O)(=O)Nc1cc(Cl)cc(Cl)c1	9
CO[C@@H]1CCNC[C@H]1S(=O)(=O)Nc1cc(Cl)cc(Cl)c1	0

C9H17N (±0.8 kJ/mol):

isomer	enthalpy above the lowest of these (kJ/mol)
C=C[C@@H](CC)C[C@H](N)C=C	1
C=C[C@@H](CC)C[C@@H](N)C=C	0

C12H14FNO2 (±1.1 kJ/mol):

isomer	enthalpy above the lowest of these (kJ/mol)
CO[C@@]1(C)C[C@@]1(F)C(=O)Nc1ccccc1	3
CO[C@@]1(C)C[C@]1(F)C(=O)Nc1ccccc1	0

C12H16NP (±1 kJ/mol):

isomer	enthalpy above the lowest of these (kJ/mol)
CP(C)/C=C\C=N/Cc1ccccc1	23
CP(C)/C=C/C=N\Cc1ccccc1	12
CP(C)/C=C\C=N\Cc1ccccc1	5
CP(C)/C=C/C=N/Cc1ccccc1	0

C8H12S (±0.8 kJ/mol):

isomer	enthalpy above the lowest of these (kJ/mol)
CS/C=C/C=C\C1CC1	12
CS/C=C\C=C\C1CC1	5
CS/C=C\C=C/C1CC1	4
CS/C=C/C=C/C1CC1	0

C10H14O3 (±2 kJ/mol):

isomer	enthalpy above the lowest of these (kJ/mol)
C=C[C@@H](C=O)C[C@@H](C=C)OC(C)=O	69
C=C/C=C(/C(=O)CC(=O)O)C(C)C	0

C13H19N5S (±3 kJ/mol):

isomer	enthalpy above the lowest of these (kJ/mol)
S[C@@H]1C[C@@H](/N=N/c2cncnn2)C[C@H]2CCCC[C@H]21	68
C(=N\[C@@H]1CC[C@@H]2CCC[C@@H]3SCC[C@]231)/n1ncnn1	0

C12H16BrN7O2S (±1.4 kJ/mol):

isomer	enthalpy above the lowest of these (kJ/mol)
ON[C@@]1([C@@H](O)c2ccns2)CN[C@@H](/N=C\c2nnc[nH]2)[C@H](Br)C1	27
ON[C@@]1([C@@H](O)c2ccns2)CN[C@H](/N=C\c2nnc[nH]2)[C@@H](Br)C1	15
ON[C@@]1([C@@H](O)c2ccns2)CN[C@H](/N=C/c2nnc[nH]2)[C@H](Br)C1	0